Isomers, calculated (gas phase, 298.15 K)

C12H17F3N4O2 (±0.3 kcal/mol)

isomer: relative enthalpy (kcal/mol)
CC(=O)N[C@H]1CCCO[C@@H]1CCc1nc(C(F)(F)F)n[nH]1: 0.0
CC(=O)N[C@H]1CCCO[C@H]1CCc1nc(C(F)(F)F)n[nH]1: 0.1

C9H8N2O2 (±0.6 kcal/mol)

O=C1C[C@H](c2ccncc2)C(=O)N1: 0.0
N#Cc1ccc(NCC(=O)O)cc1: 11.1
N#Cc1ccc([C@H](N)C(=O)O)cc1: 11.5
N#C[C@H](Cc1ccncc1)C(=O)O: 17.6
N#CN[C@H](C(=O)O)c1ccccc1: 20.1
N#C[C@H](Nc1ccccc1)C(=O)O: 20.9
N#Cc1ccc(C[C@H](O)N=O)cc1: 72.9
N#C[C@H](COc1ccccc1)N=O: 93.0

C3H7NO (±0.15 kcal/mol)

NC/C=C\O: 0.0
NC/C=C/O: 4.3

C14H18O3 (±0.3 kcal/mol)

Cc1ccc(C[C@H](C)OC(=O)C[C@@H]2CO2)cc1: 0.0
Cc1ccc(C[C@H](C)OC(=O)C[C@H]2CO2)cc1: 0.4

C9H14O3 (±0.2 kcal/mol)

C=CCCOC(=O)/C=C/CCO: 0.0
C=CCCOC(=O)/C=C\CCO: 0.1

C8H14FN (±0.2 kcal/mol)

CC(C)(C)/N=C/C=C/CF: 0.0
CC(C)(C)/N=C/C=C\CF: 0.7
CC(C)(C)/N=C\C=C\CF: 4.9
CC(C)(C)/N=C\C=C/CF: 8.0

C7H11NO3 (±0.5 kcal/mol)

COC(=O)[C@H]1CCNC(=O)C1: 0.0
C=CCNC(=O)COC(C)=O: 16.6
CC(=O)NC/C=C/C(=O)CO: 23.5
N=C(CC(=O)O)OCC1CC1: 30.3
CO[C@H](C=O)/C=C\NC(C)=O: 36.6
CO/C(CC(C)=O)=N/CC=O: 39.3

C7H8O4 (±0.2 kcal/mol)

CC(=O)[C@H]1C[C@@H](C=O)OC1=O: 0.0
CC(=O)[C@H]1C[C@H](C=O)OC1=O: 0.3